# Bond strengths, calculated (isolated molecules, 298.15 K, some bonds left out, ±0.02 eV)

## C=CC(N)NC=CCc1ccccc1

bond: radicals formed, bond dissociation enthalpy (eV)
C-H: C=CC(N)NC=CCc1[c]cccc1 + [H], 4.935
C-H: C=CC(N)NC=CCc1cc[c]cc1 + [H], 4.896
C-H: C=CC(N)NC=CCc1c[c]ccc1 + [H], 4.891
C-H: [CH]=CC(N)NC=CCc1ccccc1 + [H], 4.835
C-H: C=[C]C(N)NC=CCc1ccccc1 + [H], 4.780
C-H: C=CC(N)NC=[C]Cc1ccccc1 + [H], 4.777
C-H: C=CC(N)N[C]=CCc1ccccc1 + [H], 4.724
N-H: C=CC([NH])NC=CCc1ccccc1 + [H], 4.474
C-N: C=CC([NH])N + [CH]=CCc1ccccc1, 4.406
C-C: [CH]=C + N[CH]NC=CCc1ccccc1, 4.062
C-C: [CH]=CNC(N)C=C + [CH2]c1ccccc1, 3.974
C-C: [CH2]C=CNC(N)C=C + [c]1ccccc1, 3.750
N-H: C=CC(N)[N]C=CCc1ccccc1 + [H], 3.736
C-H: C=CC(N)NC=C[CH]c1ccccc1 + [H], 3.507
C-H: C=C[C](N)NC=CCc1ccccc1 + [H], 3.314
C-N: C=C[CH]NC=CCc1ccccc1 + [NH2], 2.894
C-N: C=C[CH]N + [NH]C=CCc1ccccc1, 2.255

## C=CCOC=CC(=O)OC

C-H: C=CCOC=[C]C(=O)OC + [H], 4.938
C-H: [CH]=CCOC=CC(=O)OC + [H], 4.838
C-H: C=CCO[C]=CC(=O)OC + [H], 4.823
C-H: C=[C]COC=CC(=O)OC + [H], 4.747
C-C: [CH]=COCC=C + CO[C]=O, 4.731
C-O: C=CC[O] + [CH]=CC(=O)OC, 4.540
C-C: [CH]=C + [CH2]OC=CC(=O)OC, 4.312
C-H: [CH2]OC(=O)C=COCC=C + [H], 4.287
C-O: C=CCOC=C[C]=O + C[O], 4.280
C-O: C=CCOC=CC([O])=O + [CH3], 3.790
C-H: C=C[CH]OC=CC(=O)OC + [H], 3.610
C-O: [CH2]C=C + COC(=O)C=C[O], 2.288

## C#CCN=CC=CO

C-H: [C]#CCN=CC=CO + [H], 5.791
C-O: [CH]=CC=NCC#C + [OH], 5.153
C-H: C#CCN=C[C]=CO + [H], 5.076
C-C: [CH]=NCC#C + [CH]=CO, 4.994
C-C: [C]#C + [CH2]N=CC=CO, 4.597
C-H: C#CCN=[C]C=CO + [H], 4.342
O-H: C#CCN=CC=C[O] + [H], 3.874
C-H: C#C[CH]N=CC=CO + [H], 3.305
C-N: C#C[CH2] + [N]=CC=CO, 2.886